Enthalpies of isomers (computed, gas phase, 298.15 K, machine-learned potential, ±0.3 kcal/mol):

**C14H13F3N2O**

| isomer | enthalpy above the lowest of these (kcal/mol) |
| --- | --- |
| CN(C)c1ccc(C(F)(F)F)c2c(/C=N/O)cccc12 | 0.0 |
| CN(C)c1ccc(C(F)(F)F)c2c(/C=N\O)cccc12 | 1.8 |

**C8H10N4O4**

| isomer | enthalpy above the lowest of these (kcal/mol) |
| --- | --- |
| O=[N+]([O-])[C@H]1C[C@@H]1COCOc1cnncn1 | 0.0 |
| O=[N+]([O-])[C@H]1C[C@H]1COCOc1cnncn1 | 1.0 |